**Reaction energies, calculated (isolated molecules, 298.15 K, machine-learned potential, ±3 kJ/mol)**

reaction	type	ΔH (kJ/mol)	ΔG (kJ/mol)
C=CCSCC(=O)OC + C=CC=C (1,3-butadiene) = COC(=O)CSCC1CC=CCC1	Diels-Alder reaction with 1,3-butadiene	-161	-98
C=CCSCC(=O)OC + Br (hydrogen bromide) = COC(=O)CSCCCBr	addition of hydrogen bromide to the C=C bond	-62	-17
C=CCSCC(=O)OC + O (water) = COC(=O)CSCCCO	addition of water to the C=C bond	-36	15
C=CCSCC(=O)OC + Cl (hydrogen chloride) = COC(=O)CSCC(C)Cl	addition of hydrogen chloride to the C=C bond	-65	-20
C=CCSCC(=O)OC + C (methane) = C=CC (propene) + COC(=O)CSC	exchange of groups with methane	20	9
C=CCSCC(=O)OC + Cl (hydrogen chloride) = COC(=O)CSCCCCl	addition of hydrogen chloride to the C=C bond	-57	-11
C=CCSCC(=O)OC + [H][H] (hydrogen) = CCCSCC(=O)OC	hydrogenation of the C=C bond	-119	-84
C=CCSCC(=O)OC + OO (hydrogen peroxide) = C=CCS(=O)CC(=O)OC + O (water)	oxidation of the sulfur atom with hydrogen peroxide	-210	-204
C=CCSCC(C)(C)C + Cl (hydrogen chloride) = CC(C)(C)CSCCCCl	addition of hydrogen chloride to the C=C bond	-59	-14
C=CCSCC(C)(C)C + O (water) = CC(C)(C)CSCCCO	addition of water to the C=C bond	-32	15
C=CCSCC(C)(C)C + ClCl (chlorine) = C=CCSCC(C)(C)CCl + Cl (hydrogen chloride)	chlorination of a saturated carbon	-121	-119
C=CCSCC(C)(C)C + Br (hydrogen bromide) = CC(C)(C)CSCCCBr	addition of hydrogen bromide to the C=C bond	-70	-23
C=CCSCC(C)(C)C + [H][H] (hydrogen) = CCCSCC(C)(C)C	hydrogenation of the C=C bond	-121	-86
C=CCSCC(C)(C)C + C (methane) = C=CC (propene) + CSCC(C)(C)C	exchange of groups with methane	18	8
C=CCSCC(C)(C)C + Cl (hydrogen chloride) = CC(Cl)CSCC(C)(C)C	addition of hydrogen chloride to the C=C bond	-71	-26
C=CCSCC(C)(C)C + OO (hydrogen peroxide) = C=CCS(=O)CC(C)(C)C + O (water)	oxidation of the sulfur atom with hydrogen peroxide	-212	-208
C=CCSCC(N)=O + Br (hydrogen bromide) = NC(=O)CSCCCBr	addition of hydrogen bromide to the C=C bond	-68	-22
C=CCSCC(N)=O + BrBr (bromine) = NC(=O)CSCC(Br)CBr	addition of bromine to the C=C bond	-115	-66
C=CCSCC(N)=O + C=CC=C (1,3-butadiene) = NC(=O)CSCC1CC=CCC1	Diels-Alder reaction with 1,3-butadiene	-163	-100
C=CCSCC(N)=O + O (water) = C=CCSCC(=O)O + N (ammonia)	hydrolysis of the C(=O)-N bond	11	12
C=CCSCC(N)=O + Cl (hydrogen chloride) = CC(Cl)CSCC(N)=O	addition of hydrogen chloride to the C=C bond	-66	-21
C=CCSCC(N)=O + Br (hydrogen bromide) = CC(Br)CSCC(N)=O	addition of hydrogen bromide to the C=C bond	-74	-28
C=CCSCC(N)=O + ClCl (chlorine) = C=CC(Cl)SCC(N)=O + Cl (hydrogen chloride)	chlorination of a saturated carbon	-109	-106
C=CCSCC(N)=O + ClCl (chlorine) = C=CCSC(Cl)C(N)=O + Cl (hydrogen chloride)	chlorination of a saturated carbon	-107	-104
C=CCSCC1CC1 + C (methane) = C=C (ethylene) + CCSCC1CC1	exchange of groups with methane	25	21
C=CCSCC1CC1 + ClCl (chlorine) = C=CCSC(Cl)C1CC1 + Cl (hydrogen chloride)	chlorination of a saturated carbon	-130	-127
C=CCSCC1CC1 + Br (hydrogen bromide) = CC(Br)CSCC1CC1	addition of hydrogen bromide to the C=C bond	-81	-35
C=CCSCC1CC1 + ClCl (chlorine) = C=CC(Cl)SCC1CC1 + Cl (hydrogen chloride)	chlorination of a saturated carbon	-120	-118
C=CCSCC1CC1 + Br (hydrogen bromide) = BrCCCSCC1CC1	addition of hydrogen bromide to the C=C bond	-70	-23
C=CCSCC1CC1 + BrBr (bromine) = BrCC(Br)CSCC1CC1	addition of bromine to the C=C bond	-119	-69
C=CCSCC1CC1 + Cl (hydrogen chloride) = CC(Cl)CSCC1CC1	addition of hydrogen chloride to the C=C bond	-70	-24
C=CCSCC1CC1 + OO (hydrogen peroxide) = C=CCS(=O)CC1CC1 + O (water)	oxidation of the sulfur atom with hydrogen peroxide	-215	-209